# Calculated bond lengths and angles (gas phase, atoms numbered as in the SMILES, hydrogens last)

## CC(C)c1cc(NO)[nH]c1/C=N/O

bond: length (Å)
C1-C2: 1.528
C2-C3: 1.528
C2-C4: 1.499
C4:C5: 1.425
C5:C6: 1.377
C6-N7: 1.402
N7-O8: 1.442
C6:N9: 1.356
N9:C10: 1.378
C10-C11: 1.437
C11=N12: 1.282
N12-O13: 1.405
C10:C4: 1.383
C1-H14: 1.090
C1-H15: 1.089
C1-H16: 1.091
C2-H17: 1.093
C3-H18: 1.091
C3-H19: 1.089
C3-H20: 1.090
C5-H21: 1.077
N7-H22: 1.013
O8-H23: 0.960
N9-H24: 1.004
C11-H25: 1.085
O13-H26: 0.959

angle: value (degrees)
C1-C2-C3: 110.6
C1-C2-C4: 111.1
C3-C2-C4: 111.0
C2-C4-C5: 126.0
C2-C4-C10: 127.3
C5-C4-C10: 106.8
C4-C5-C6: 107.1
C5-C6-N7: 130.1
C5-C6-N9: 108.9
N7-C6-N9: 120.7
C6-N7-O8: 109.1
C6-N9-C10: 109.2
N9-C10-C11: 121.3
N9-C10-C4: 108.1

## CC(C)c1cc(NO)[nH]c1/C=N\O

bond: length (Å)
C1-C2: 1.528
C2-C3: 1.528
C2-C4: 1.500
C4:C5: 1.419
C5:C6: 1.380
C6-N7: 1.404
N7-O8: 1.436
C6:N9: 1.348
N9:C10: 1.384
C10-C11: 1.435
C11=N12: 1.286
N12-O13: 1.416
C10:C4: 1.390
C1-H14: 1.091
C1-H15: 1.090
C1-H16: 1.089
C2-H17: 1.092
C3-H18: 1.089
C3-H19: 1.090
C3-H20: 1.091
C5-H21: 1.077
N7-H22: 1.013
O8-H23: 0.960
N9-H24: 1.004
C11-H25: 1.082
O13-H26: 0.958

angle: value (degrees)
C1-C2-C3: 110.6
C1-C2-C4: 111.0
C3-C2-C4: 110.9
C2-C4-C5: 125.4
C2-C4-C10: 127.5
C5-C4-C10: 107.1
C4-C5-C6: 106.9
C5-C6-N7: 129.5
C5-C6-N9: 109.2
N7-C6-N9: 121.0
C6-N7-O8: 109.4
C6-N9-C10: 109.3
N9-C10-C11: 124.5
N9-C10-C4: 107.5